Reaction thermochemistry (computed, gas phase, 298.15 K, ±0.02 eV)

{"reaction": "CCNCC + methane (C) → ethane (CC) + CCNC", "reaction_enthalpy_ev": 0.195}
{"reaction": "CCNCC + chlorine (ClCl) → CCNC(C)Cl + hydrogen chloride (Cl)", "reaction_enthalpy_ev": -1.618}